Computed bond dissociation enthalpies (isolated molecules, 298.15 K, some bonds left out, machine-learned potential, ±0.5 kcal/mol)

C=CCC#COC(C)=O:

bond,radicals formed,bond dissociation enthalpy (kcal/mol)
C-C,[CH]=C (vinyl radical) + [CH2]C#COC(C)=O,89.9
C-C,[CH2]C=C (allyl radical) + [C]#COC(C)=O,107.1
C-O,[C]#CCC=C + CC([O])=O,109.7
C-O,C=CCC#C[O] + C[C]=O (acetyl radical),60.3
C-C,C=CCC#CO[C]=O + [CH3] (methyl radical),96.8
C-H,[CH]=CCC#COC(C)=O + [H] (hydrogen atom),111.7
C-H,C=[C]CC#COC(C)=O + [H] (hydrogen atom),109.2
C-H,C=C[CH]C#COC(C)=O + [H] (hydrogen atom),78.7
C-H,[CH2]C(=O)OC#CCC=C + [H] (hydrogen atom),98.3

Cc1ccc(C2CCC(N)CC2)cc1:

bond,radicals formed,bond dissociation enthalpy (kcal/mol)
C-C,[CH3] (methyl radical) + NC1CCC(c2cc[c]cc2)CC1,103.3
C-C,Cc1cc[c]cc1 + NC1CC[CH]CC1,102.3
C-N,Cc1ccc(C2CC[CH]CC2)cc1 + [NH2] (amino radical),86.8
C-H,[CH2]c1ccc(C2CCC(N)CC2)cc1 + [H] (hydrogen atom),89.3
C-H,Cc1[c]cc(C2CCC(N)CC2)cc1 + [H] (hydrogen atom),112.2
C-H,Cc1c[c]c(C2CCC(N)CC2)cc1 + [H] (hydrogen atom),111.7
C-H,Cc1ccc([C]2CCC(N)CC2)cc1 + [H] (hydrogen atom),91.6
C-H,Cc1ccc(C2[CH]CC(N)CC2)cc1 + [H] (hydrogen atom),98.9
C-H,Cc1ccc(C2C[CH]C(N)CC2)cc1 + [H] (hydrogen atom),99.9
C-H,Cc1ccc(C2CC[C](N)CC2)cc1 + [H] (hydrogen atom),91.2
N-H,Cc1ccc(C2CCC([NH])CC2)cc1 + [H] (hydrogen atom),100.6

CS(=O)(=O)N1CCC(C(F)(F)F)C1:

bond,radicals formed,bond dissociation enthalpy (kcal/mol)
C-S,[CH3] (methyl radical) + O=[S](=O)N1CCC(C(F)(F)F)C1,74.2
N-S,C[S](=O)=O + FC(F)(F)C1CC[N]C1,68.9
C-C,CS(=O)(=O)N1C[CH]CC1 + F[C](F)F,98.3
C-F,CS(=O)(=O)N1CCC([C](F)F)C1 + [F] (fluorine atom),127.7
C-H,[CH2]S(=O)(=O)N1CCC(C(F)(F)F)C1 + [H] (hydrogen atom),103.6
C-H,CS(=O)(=O)N1[CH]CC(C(F)(F)F)C1 + [H] (hydrogen atom),93.3
C-H,CS(=O)(=O)N1C[CH]C(C(F)(F)F)C1 + [H] (hydrogen atom),99.5
C-H,CS(=O)(=O)N1CC[C](C(F)(F)F)C1 + [H] (hydrogen atom),99.8
C-H,CS(=O)(=O)N1[CH]C(C(F)(F)F)CC1 + [H] (hydrogen atom),91.8

O=C1CC(C2CC2)CCN1:

bond,radicals formed,bond dissociation enthalpy (kcal/mol)
C-C,O=C1C[CH]CCN1 + [CH]1CC1,98.3
C-H,O=C1[CH]C(C2CC2)CCN1 + [H] (hydrogen atom),94.2
C-H,O=C1C[C](C2CC2)CCN1 + [H] (hydrogen atom),96.6
C-H,O=C1CC([C]2CC2)CCN1 + [H] (hydrogen atom),106.7
C-H,O=C1CC(C2[CH]C2)CCN1 + [H] (hydrogen atom),108.9
C-H,O=C1CC(C2CC2)[CH]CN1 + [H] (hydrogen atom),100.8
C-H,O=C1CC(C2CC2)C[CH]N1 + [H] (hydrogen atom),90.9
N-H,O=C1CC(C2CC2)CC[N]1 + [H] (hydrogen atom),107.4

ON=COc1nnsn1:

bond,radicals formed,bond dissociation enthalpy (kcal/mol)
N-O,[OH] (hydroxyl radical) + [N]=COc1nnsn1,65.1
C-O,[O]C=NO + [c]1nnsn1,77.0
O-H,[O]N=COc1nnsn1 + [H] (hydrogen atom),88.1
C-H,ON=[C]Oc1nnsn1 + [H] (hydrogen atom),110.6

CSCSSCN:

bond,radicals formed,bond dissociation enthalpy (kcal/mol)
C-S,[CH3] (methyl radical) + NCSSC[S],73.0
C-S,C[S] + [CH2]SSCN,67.2
C-S,[CH2]SC + NCS[S],51.3
S-S,CSC[S] + NC[S],66.2
C-S,CSCS[S] + [CH2]N,54.6
C-N,[CH2]SSCSC + [NH2] (amino radical),82.5
C-H,[CH2]SCSSCN + [H] (hydrogen atom),93.7
C-H,CS[CH]SSCN + [H] (hydrogen atom),88.7
C-H,CSCSS[CH]N + [H] (hydrogen atom),88.0
N-H,CSCSSC[NH] + [H] (hydrogen atom),101.1

CC(C)N1C=CCC1:

bond,radicals formed,bond dissociation enthalpy (kcal/mol)
C-C,[CH3] (methyl radical) + C[CH]N1C=CCC1,80.4
C-N,C[CH]C (isopropyl radical) + C1=C[N]CC1,64.5
C-H,[CH2]C(C)N1C=CCC1 + [H] (hydrogen atom),102.1
C-H,C[C](C)N1C=CCC1 + [H] (hydrogen atom),90.3
C-H,CC(C)N1[C]=CCC1 + [H] (hydrogen atom),114.3
C-H,CC(C)N1C=[C]CC1 + [H] (hydrogen atom),116.5
C-H,CC(C)N1C=C[CH]C1 + [H] (hydrogen atom),80.9
C-H,CC(C)N1[CH]CC=C1 + [H] (hydrogen atom),89.1

CP(C)C1CCCCCC1NC(=O)N1CCCC1:

bond,radicals formed,bond dissociation enthalpy (kcal/mol)
C-P,[CH3] (methyl radical) + C[P]C1CCCCCC1NC(=O)N1CCCC1,74.0
C-P,C[P]C + O=C(NC1[CH]CCCCC1)N1CCCC1,68.6
C-N,CP(C)C1[CH]CCCCC1 + [NH]C(=O)N1CCCC1,87.8
C-N,CP(C)C1CCCCCC1[NH] + O=[C]N1CCCC1,94.8
C-N,CP(C)C1CCCCCC1N[C]=O + C1CC[N]C1,89.3
C-H,[CH2]P(C)C1CCCCCC1NC(=O)N1CCCC1 + [H] (hydrogen atom),97.3
C-H,CP(C)[C]1CCCCCC1NC(=O)N1CCCC1 + [H] (hydrogen atom),91.0
C-H,CP(C)C1[CH]CCCCC1NC(=O)N1CCCC1 + [H] (hydrogen atom),93.8
C-H,CP(C)C1C[CH]CCCC1NC(=O)N1CCCC1 + [H] (hydrogen atom),95.5
C-H,CP(C)C1CC[CH]CCC1NC(=O)N1CCCC1 + [H] (hydrogen atom),96.0
C-H,CP(C)C1CCC[CH]CC1NC(=O)N1CCCC1 + [H] (hydrogen atom),96.0
C-H,CP(C)C1CCCC[CH]C1NC(=O)N1CCCC1 + [H] (hydrogen atom),97.3
C-H,CP(C)C1CCCCC[C]1NC(=O)N1CCCC1 + [H] (hydrogen atom),92.2
N-H,CP(C)C1CCCCCC1[N]C(=O)N1CCCC1 + [H] (hydrogen atom),101.7
C-H,CP(C)C1CCCCCC1NC(=O)N1[CH]CCC1 + [H] (hydrogen atom),92.9
C-H,CP(C)C1CCCCCC1NC(=O)N1C[CH]CC1 + [H] (hydrogen atom),99.4